**Deprotonation enthalpies of NCC[SiH2]N (computed, gas phase, 298.15 K, machine-learned potential, ±0.017 eV)**

ion formed: atom, deprotonation enthalpy (eV)
[NH-][SiH2]CCN: N, 16.171